A relaxed molecule, calculated positions (bohr). Atoms in the order of the SMILES, hydrogens last

C1: at (2.489, 3.252, -0.215)
O2: at (2.229, 2.511, -2.776)
C3: at (0.032, 1.157, -3.244)
S4: at (0.053, -2.037, -1.935)
C5: at (-1.747, -1.545, 0.843)
O6: at (-2.775, 0.410, 1.406)
C7: at (-1.886, -3.869, 2.498)
Br8: at (0.972, -3.819, 4.795)
H9: at (2.740, 1.609, 1.009)
H10: at (4.160, 4.435, -0.118)
H11: at (0.834, 4.313, 0.414)
H12: at (-0.127, 0.928, -5.277)
H13: at (-1.646, 2.071, -2.466)
H14: at (-3.582, -3.802, 3.643)
H15: at (-1.750, -5.609, 1.423)

Bonds of each atom but hydrogen, with their lengths:
C1: O2 2.679, H9 2.064, H10 2.050, H11 2.064
O2: C1 2.679, C3 2.623
C3: O2 2.623, S4 3.452, H12 2.052, H13 2.063
S4: C3 3.452, C5 3.347
C5: S4 3.347, O6 2.279, C7 2.856
O6: C5 2.279
C7: C5 2.856, Br8 3.667, H14 2.047, H15 2.050
Br8: C7 3.667

Double bond: C5=O6

SMILES: COCSC(=O)CBr